## Bond dissociation enthalpy by substituent, calculated (isolated molecules, 298.15 K, ±0.6 kcal/mol)

{"substituent": "4-nitrophenyl", "molecule": "O=[N+]([O-])c1ccc(C(=S)CCl)cc1", "product": "O=[N+]([O-])c1ccc(C(=S)[CH]Cl)cc1 + [H]", "bond_dissociation_enthalpy_kcal_per_mol": 79.8}
{"substituent": "difluoromethyl", "molecule": "FC(F)C(=S)CCl", "product": "FC(F)C(=S)[CH]Cl + [H]", "bond_dissociation_enthalpy_kcal_per_mol": 78.1}
{"substituent": "H", "molecule": "S=CCCl", "product": "S=C[CH]Cl + [H]", "bond_dissociation_enthalpy_kcal_per_mol": 77.2}
{"substituent": "4-chlorophenyl", "molecule": "S=C(CCl)c1ccc(Cl)cc1", "product": "S=C([CH]Cl)c1ccc(Cl)cc1 + [H]", "bond_dissociation_enthalpy_kcal_per_mol": 80.6}
{"substituent": "mercapto", "molecule": "S=C(S)CCl", "product": "S=C(S)[CH]Cl + [H]", "bond_dissociation_enthalpy_kcal_per_mol": 81.3}
{"substituent": "methoxy", "molecule": "COC(=S)CCl", "product": "COC(=S)[CH]Cl + [H]", "bond_dissociation_enthalpy_kcal_per_mol": 85.1}
{"substituent": "hydroxy", "molecule": "OC(=S)CCl", "product": "OC(=S)[CH]Cl + [H]", "bond_dissociation_enthalpy_kcal_per_mol": 83.7}
{"substituent": "phenyl", "molecule": "S=C(CCl)c1ccccc1", "product": "S=C([CH]Cl)c1ccccc1 + [H]", "bond_dissociation_enthalpy_kcal_per_mol": 80.6}